Bond dissociation enthalpy by substituent (calculated, isolated molecules, 298.15 K, ±0.02 eV)

{"substituent": "carboxy", "molecule": "NC(C(=O)O)C(=O)OC[N+](=O)[O-]", "product": "NC([C]=O)C(=O)O + [O]C[N+](=O)[O-]", "bond_dissociation_enthalpy_ev": 4.288}
{"substituent": "vinyl", "molecule": "C=CC(N)C(=O)OC[N+](=O)[O-]", "product": "C=CC(N)[C]=O + [O]C[N+](=O)[O-]", "bond_dissociation_enthalpy_ev": 4.262}
{"substituent": "methoxy", "molecule": "COC(N)C(=O)OC[N+](=O)[O-]", "product": "COC(N)[C]=O + [O]C[N+](=O)[O-]", "bond_dissociation_enthalpy_ev": 4.251}
{"substituent": "ethynyl", "molecule": "C#CC(N)C(=O)OC[N+](=O)[O-]", "product": "C#CC(N)[C]=O + [O]C[N+](=O)[O-]", "bond_dissociation_enthalpy_ev": 4.262}
{"substituent": "methoxycarbonyl", "molecule": "COC(=O)C(N)C(=O)OC[N+](=O)[O-]", "product": "COC(=O)C(N)[C]=O + [O]C[N+](=O)[O-]", "bond_dissociation_enthalpy_ev": 4.237}
{"substituent": "fluoro", "molecule": "NC(F)C(=O)OC[N+](=O)[O-]", "product": "NC(F)[C]=O + [O]C[N+](=O)[O-]", "bond_dissociation_enthalpy_ev": 4.257}
{"substituent": "isopropyl", "molecule": "CC(C)C(N)C(=O)OC[N+](=O)[O-]", "product": "CC(C)C(N)[C]=O + [O]C[N+](=O)[O-]", "bond_dissociation_enthalpy_ev": 4.300}
{"substituent": "methyl", "molecule": "CC(N)C(=O)OC[N+](=O)[O-]", "product": "CC(N)[C]=O + [O]C[N+](=O)[O-]", "bond_dissociation_enthalpy_ev": 4.279}
{"substituent": "bromo", "molecule": "NC(Br)C(=O)OC[N+](=O)[O-]", "product": "NC(Br)[C]=O + [O]C[N+](=O)[O-]", "bond_dissociation_enthalpy_ev": 4.310}
{"substituent": "phenyl", "molecule": "NC(C(=O)OC[N+](=O)[O-])c1ccccc1", "product": "NC([C]=O)c1ccccc1 + [O]C[N+](=O)[O-]", "bond_dissociation_enthalpy_ev": 4.292}
{"substituent": "cyclopropyl", "molecule": "NC(C(=O)OC[N+](=O)[O-])C1CC1", "product": "NC([C]=O)C1CC1 + [O]C[N+](=O)[O-]", "bond_dissociation_enthalpy_ev": 4.292}
{"substituent": "chloro", "molecule": "NC(Cl)C(=O)OC[N+](=O)[O-]", "product": "NC(Cl)[C]=O + [O]C[N+](=O)[O-]", "bond_dissociation_enthalpy_ev": 4.297}
{"substituent": "ethyl", "molecule": "CCC(N)C(=O)OC[N+](=O)[O-]", "product": "CCC(N)[C]=O + [O]C[N+](=O)[O-]", "bond_dissociation_enthalpy_ev": 4.286}
{"substituent": "tert-butyl", "molecule": "CC(C)(C)C(N)C(=O)OC[N+](=O)[O-]", "product": "CC(C)(C)C(N)[C]=O + [O]C[N+](=O)[O-]", "bond_dissociation_enthalpy_ev": 4.259}
{"substituent": "carbamoyl", "molecule": "NC(=O)C(N)C(=O)OC[N+](=O)[O-]", "product": "NC(=O)C(N)[C]=O + [O]C[N+](=O)[O-]", "bond_dissociation_enthalpy_ev": 4.348}
{"substituent": "mercapto", "molecule": "NC(S)C(=O)OC[N+](=O)[O-]", "product": "NC(S)[C]=O + [O]C[N+](=O)[O-]", "bond_dissociation_enthalpy_ev": 4.287}
{"substituent": "benzyl", "molecule": "NC(Cc1ccccc1)C(=O)OC[N+](=O)[O-]", "product": "NC([C]=O)Cc1ccccc1 + [O]C[N+](=O)[O-]", "bond_dissociation_enthalpy_ev": 4.263}
{"substituent": "acetamido", "molecule": "CC(=O)NC(N)C(=O)OC[N+](=O)[O-]", "product": "CC(=O)NC(N)[C]=O + [O]C[N+](=O)[O-]", "bond_dissociation_enthalpy_ev": 4.322}
{"substituent": "acetyl", "molecule": "CC(=O)C(N)C(=O)OC[N+](=O)[O-]", "product": "CC(=O)C(N)[C]=O + [O]C[N+](=O)[O-]", "bond_dissociation_enthalpy_ev": 4.301}
{"substituent": "aminomethyl", "molecule": "NCC(N)C(=O)OC[N+](=O)[O-]", "product": "NCC(N)[C]=O + [O]C[N+](=O)[O-]", "bond_dissociation_enthalpy_ev": 4.244}